**Computed enthalpies of homolysis (isolated molecules, 298.15 K, from a machine-learned potential, ±2 kJ/mol)**

COc1cscc1C(C)=O

{"bond": "C-O", "radicals_formed": "[CH3] + CC(=O)c1cscc1[O]", "enthalpy_of_homolysis_kj_per_mol": 257}
{"bond": "C-O", "radicals_formed": "C[O] + CC(=O)c1[c]csc1", "enthalpy_of_homolysis_kj_per_mol": 427}
{"bond": "C-C", "radicals_formed": "COc1[c]csc1 + C[C]=O", "enthalpy_of_homolysis_kj_per_mol": 425}
{"bond": "C-C", "radicals_formed": "COc1cscc1[C]=O + [CH3]", "enthalpy_of_homolysis_kj_per_mol": 358}
{"bond": "C-H", "radicals_formed": "[CH2]Oc1cscc1C(C)=O + [H]", "enthalpy_of_homolysis_kj_per_mol": 412}
{"bond": "C-H", "radicals_formed": "COc1[c]scc1C(C)=O + [H]", "enthalpy_of_homolysis_kj_per_mol": 494}
{"bond": "C-H", "radicals_formed": "COc1cs[c]c1C(C)=O + [H]", "enthalpy_of_homolysis_kj_per_mol": 499}
{"bond": "C-H", "radicals_formed": "[CH2]C(=O)c1cscc1OC + [H]", "enthalpy_of_homolysis_kj_per_mol": 402}

OCC=NCC(F)(F)F

{"bond": "C-O", "radicals_formed": "[OH] + [CH2]C=NCC(F)(F)F", "enthalpy_of_homolysis_kj_per_mol": 354}
{"bond": "C-C", "radicals_formed": "[CH2]O + [CH]=NCC(F)(F)F", "enthalpy_of_homolysis_kj_per_mol": 376}
{"bond": "C-N", "radicals_formed": "[N]=CCO + [CH2]C(F)(F)F", "enthalpy_of_homolysis_kj_per_mol": 331}
{"bond": "C-C", "radicals_formed": "[CH2]N=CCO + F[C](F)F", "enthalpy_of_homolysis_kj_per_mol": 367}
{"bond": "C-F", "radicals_formed": "OCC=NC[C](F)F + [F]", "enthalpy_of_homolysis_kj_per_mol": 533}
{"bond": "O-H", "radicals_formed": "[O]CC=NCC(F)(F)F + [H]", "enthalpy_of_homolysis_kj_per_mol": 454}
{"bond": "C-H", "radicals_formed": "O[CH]C=NCC(F)(F)F + [H]", "enthalpy_of_homolysis_kj_per_mol": 328}
{"bond": "C-H", "radicals_formed": "OC[C]=NCC(F)(F)F + [H]", "enthalpy_of_homolysis_kj_per_mol": 417}
{"bond": "C-H", "radicals_formed": "OCC=N[CH]C(F)(F)F + [H]", "enthalpy_of_homolysis_kj_per_mol": 382}

CC(=O)N=CC(N)=O

{"bond": "C-C", "radicals_formed": "[CH3] + NC(=O)C=N[C]=O", "enthalpy_of_homolysis_kj_per_mol": 286}
{"bond": "C-N", "radicals_formed": "C[C]=O + [N]=CC(N)=O", "enthalpy_of_homolysis_kj_per_mol": 318}
{"bond": "C-C", "radicals_formed": "[CH]=NC(C)=O + N[C]=O", "enthalpy_of_homolysis_kj_per_mol": 367}
{"bond": "C-N", "radicals_formed": "CC(=O)N=C[C]=O + [NH2]", "enthalpy_of_homolysis_kj_per_mol": 399}
{"bond": "C-H", "radicals_formed": "[CH2]C(=O)N=CC(N)=O + [H]", "enthalpy_of_homolysis_kj_per_mol": 406}
{"bond": "C-H", "radicals_formed": "CC(=O)N=[C]C(N)=O + [H]", "enthalpy_of_homolysis_kj_per_mol": 430}
{"bond": "N-H", "radicals_formed": "CC(=O)N=CC([NH])=O + [H]", "enthalpy_of_homolysis_kj_per_mol": 488}

NCc1cccc(C(=O)NCCl)c1

{"bond": "C-N", "radicals_formed": "[NH2] + [CH2]c1cccc(C(=O)NCCl)c1", "enthalpy_of_homolysis_kj_per_mol": 310}
{"bond": "C-C", "radicals_formed": "[CH2]N + O=C(NCCl)c1c[c]ccc1", "enthalpy_of_homolysis_kj_per_mol": 403}
{"bond": "C-C", "radicals_formed": "NCc1c[c]ccc1 + O=[C]NCCl", "enthalpy_of_homolysis_kj_per_mol": 431}
{"bond": "C-N", "radicals_formed": "NCc1cccc([C]=O)c1 + [NH]CCl", "enthalpy_of_homolysis_kj_per_mol": 401}
{"bond": "C-N", "radicals_formed": "[NH]C(=O)c1cccc(CN)c1 + [CH2]Cl", "enthalpy_of_homolysis_kj_per_mol": 391}
{"bond": "C-Cl", "radicals_formed": "[CH2]NC(=O)c1cccc(CN)c1 + [Cl]", "enthalpy_of_homolysis_kj_per_mol": 325}
{"bond": "N-H", "radicals_formed": "[NH]Cc1cccc(C(=O)NCCl)c1 + [H]", "enthalpy_of_homolysis_kj_per_mol": 418}
{"bond": "C-H", "radicals_formed": "N[CH]c1cccc(C(=O)NCCl)c1 + [H]", "enthalpy_of_homolysis_kj_per_mol": 339}
{"bond": "C-H", "radicals_formed": "NCc1[c]ccc(C(=O)NCCl)c1 + [H]", "enthalpy_of_homolysis_kj_per_mol": 472}
{"bond": "C-H", "radicals_formed": "NCc1c[c]cc(C(=O)NCCl)c1 + [H]", "enthalpy_of_homolysis_kj_per_mol": 472}
{"bond": "C-H", "radicals_formed": "NCc1cc[c]c(C(=O)NCCl)c1 + [H]", "enthalpy_of_homolysis_kj_per_mol": 465}
{"bond": "N-H", "radicals_formed": "NCc1cccc(C(=O)[N]CCl)c1 + [H]", "enthalpy_of_homolysis_kj_per_mol": 455}
{"bond": "C-H", "radicals_formed": "NCc1cccc(C(=O)N[CH]Cl)c1 + [H]", "enthalpy_of_homolysis_kj_per_mol": 395}
{"bond": "C-H", "radicals_formed": "NCc1[c]c(C(=O)NCCl)ccc1 + [H]", "enthalpy_of_homolysis_kj_per_mol": 466}